**Reaction enthalpies from bond strengths (calculated, gas phase, 298.15 K, bond dissociation enthalpies in kJ/mol, from a machine-learned potential, ±2 kJ/mol)**

CC(=O)COCc1ccccc1 + water, O -> CC(=O)COCO + benzene, c1ccccc1
Broken: C-C in CC(=O)COCc1ccccc1 417.3, O-H in water, O 496.4
Formed: C-O in CC(=O)COCO 413.1, C-H in benzene, c1ccccc1 471.0
ΔH = 913.7 - 884.1 = 29.6 kJ/mol

CC(=O)NCOCBr + hydrogen, [H][H] -> COCBr + acetamide, CC(N)=O
Broken: C-N in CC(=O)NCOCBr 408.0, H-H in hydrogen, [H][H] 435.4
Formed: C-H in COCBr 411.6, N-H in acetamide, CC(N)=O 466.9
ΔH = 843.4 - 878.5 = -35.1 kJ/mol

CC(=O)NCOCC#N + chloromethane, CCl -> methane, C + N#CCOCNC(=O)CCl
Broken: H-C in CC(=O)NCOCC#N 415.1, C-Cl in chloromethane, CCl 349.7
Formed: H-C in methane, C 438.0, C-Cl in N#CCOCNC(=O)CCl 327.8
ΔH = 764.8 - 765.8 = -1.0 kJ/mol